Effects of one substituent, computed (isolated molecules, 298.15 K, from a machine-learned potential, ±2 kJ/mol)

Bond dissociation enthalpy:

substituent: molecule | product | bond dissociation enthalpy (kJ/mol)
hydroxymethyl: C=C(C)CC(=O)CC(O)CO | C=C(C)CC(=O)[CH]C(O)CO + [H] | 385.6
H: C=C(C)CC(=O)CCO | C=C(C)CC(=O)[CH]CO + [H] | 391.8
phenyl: C=C(C)CC(=O)CC(O)c1ccccc1 | C=C(C)CC(=O)[CH]C(O)c1ccccc1 + [H] | 393.9
4-cyanophenyl: C=C(C)CC(=O)CC(O)c1ccc(C#N)cc1 | C=C(C)CC(=O)[CH]C(O)c1ccc(C#N)cc1 + [H] | 393.9
cyclopropyl: C=C(C)CC(=O)CC(O)C1CC1 | C=C(C)CC(=O)[CH]C(O)C1CC1 + [H] | 394.7
methoxy: C=C(C)CC(=O)CC(O)OC | C=C(C)CC(=O)[CH]C(O)OC + [H] | 400.3

cyclopropyl: O=Cc1cccnc1C1CC1 | O=Cc1[c]ccnc1C1CC1 + [H] | 470.5
tert-butyl: CC(C)(C)c1ncccc1C=O | CC(C)(C)c1ncc[c]c1C=O + [H] | 473.0
H: O=Cc1cccnc1 | O=Cc1[c]ccnc1 + [H] | 473.8
isopropenyl: C=C(C)c1ncccc1C=O | C=C(C)c1ncc[c]c1C=O + [H] | 477.7
nitroamino: O=Cc1cccnc1N[N+](=O)[O-] | O=Cc1[c]ccnc1N[N+](=O)[O-] + [H] | 479.1
methoxycarbonyl: COC(=O)c1ncccc1C=O | COC(=O)c1ncc[c]c1C=O + [H] | 479.5
bromo: O=Cc1cccnc1Br | O=Cc1[c]ccnc1Br + [H] | 480.2
carbamoyl: NC(=O)c1ncccc1C=O | NC(=O)c1ncc[c]c1C=O + [H] | 480.3
formyl: O=Cc1cccnc1C=O | O=Cc1[c]ccnc1C=O + [H] | 480.4
methylsulfonyl: CS(=O)(=O)c1ncccc1C=O | CS(=O)(=O)c1ncc[c]c1C=O + [H] | 481.1
fluoro: O=Cc1cccnc1F | O=Cc1[c]ccnc1F + [H] | 482.3
trifluoromethoxy: O=Cc1cccnc1OC(F)(F)F | O=Cc1[c]ccnc1OC(F)(F)F + [H] | 482.5

Oxime formation with NO:

substituent: molecule | product | reaction enthalpy (kJ/mol)
H: COCC=O | COCC=NO + O | -57.7
carboxy: COCC(=O)C(=O)O | COCC(=NO)C(=O)O + O | -56.8
vinyl: C=CC(=O)COC | C=CC(COC)=NO + O | -54.3
chloromethyl: COCC(=O)CCl | COCC(CCl)=NO + O | -53.0
fluoromethyl: COCC(=O)CF | COCC(CF)=NO + O | -48.9
methyl: COCC(C)=O | COCC(C)=NO + O | -48.2
hydroxymethyl: COCC(=O)CO | COCC(CO)=NO + O | -41.3